**Calculated conformers of OCCN1C[C@@H]2CCC[C@H]2C1 (isolated molecules, atoms numbered as in the SMILES, hydrogens last, machine-learned potential, ±0.4 kJ/mol)**

{"conformer": "1", "shape": "H12-O1-C2-C3 34°; O1-C2-C3-N4 -53°; C2-C3-N4-C5 -70°; hydrogen bond O1-H···N4 2.19 Å", "energy_above_the_lowest_kj_per_mol": 0.0}
{"conformer": "2", "shape": "H12-O1-C2-C3 66°; O1-C2-C3-N4 -58°; C2-C3-N4-C5 89°", "energy_above_the_lowest_kj_per_mol": 11.2}
{"conformer": "3", "shape": "H12-O1-C2-C3 -67°; O1-C2-C3-N4 -177°; C2-C3-N4-C5 72°", "energy_above_the_lowest_kj_per_mol": 13.2}
{"conformer": "4", "shape": "H12-O1-C2-C3 -64°; O1-C2-C3-N4 -177°; C2-C3-N4-C5 167°", "energy_above_the_lowest_kj_per_mol": 14.8}
{"conformer": "5", "shape": "H12-O1-C2-C3 177°; O1-C2-C3-N4 75°; C2-C3-N4-C5 166°", "energy_above_the_lowest_kj_per_mol": 16.0}